**Calculated electron affinities of radicals (isolated molecules, 298.15 K, from a machine-learned potential, ±2 kJ/mol)**

radical	anion	electron affinity (kJ/mol)
NCC1NCC1NC[N]O	NCC1NCC1NC[N-]O	81.5
[NH]CC1NCCCN1	[NH-]CC1NCCCN1	94.8
NCC1NCC1NCN[O]	NCC1NCC1NCN[O-]	101.8
[NH]CC1NCNC2CCC12	[NH-]CC1NCNC2CCC12	103.1
NCC1[N]CCCN1	NCC1[N-]CCCN1	111.9
[NH]CC1NCC1NCNO	[NH-]CC1NCC1NCNO	117.2
NCC1[N]CC1NCNO	NCC1[N-]CC1NCNO	117.9
NCC1NC[N]C2CCC21	NCC1NC[N-]C2CCC21	119.4
NCC1[N]CNC2CCC12	NCC1[N-]CNC2CCC12	131.3
NCC1[N]CC(F)C1OCCl	NCC1[N-]CC(F)C1OCCl	138.0
[NH]CC1NCC(F)C1OCCl	[NH-]CC1NCC(F)C1OCCl	143.0
NCC1NCC1[N]CNO	NCC1NCC1[N-]CNO	149.7
NCC1[N]CNCC1C=O	NCC1[N-]CNCC1C=O	150.9
NCC1NC[N]CC1C=O	NCC1NC[N-]CC1C=O	151.7
NCC1NCNC[C]1C=O	NCC1NCNC[C-]1C=O	207.1